## Computed isomers (gas phase, 298.15 K)

### C13H18ClN (±0.011 eV)

isomer	enthalpy above the lowest of these (eV)
CC(C)CN(C)/C=C\c1ccc(Cl)cc1	0.191
CC(C)CN(C)/C=C/c1ccc(Cl)cc1	0.000

### C6H11NS (±0.016 eV)

isomer	enthalpy above the lowest of these (eV)
CS[C@H]1N[C@@H]1C1CC1	1.744
CSCC#CCCN	1.574
C=CC(=S)CN(C)C	1.353
CS/C=C\[C@H]1C[C@H]1N	1.310
C=CCS/C=C\CN	1.164
C=CC/C=N/CSC	1.096
C=C(S)/C=C/N(C)C	1.087
S[C@H]1CCN[C@H]2C[C@@H]12	0.837
CSC(=N)CC1CC1	0.813
C1C[C@H]2CN[C@H]2CS1	0.755
NC(=S)CC1CCC1	0.374
CC(C)CSCC#N	0.000

### C7H13N (±0.008 eV)

isomer	enthalpy above the lowest of these (eV)
C[C@H]1N[C@H]1C1CCC1	0.102
C[C@H]1N[C@@H]1C1CCC1	0.000

### C9H17OP (±0.009 eV)

isomer	enthalpy above the lowest of these (eV)
CO[C@H]1CCC=C[C@H]1P(C)C	0.000
CO[C@H]1CCC=C[C@@H]1P(C)C	0.000

### C9H14O2 (±0.009 eV)

isomer	enthalpy above the lowest of these (eV)
C[C@]12CC[C@H](C=O)[C@@H]1CCO2	0.690
C[C@]12CC[C@@H](C=O)[C@@H]1CCO2	0.634
C[C@]12CC[C@@H](C=O)[C@H]1CCO2	0.066
C[C@]12CC[C@H](C=O)[C@H]1CCO2	0.000

### C14H16S (±0.011 eV)

isomer	enthalpy above the lowest of these (eV)
CS[C@@H]1C=C[C@@H](Cc2ccccc2)C=C1	0.027
CS[C@@H]1C=C[C@H](Cc2ccccc2)C=C1	0.000